Bond lengths and angles (calculated, gas phase, atoms numbered as in the SMILES, hydrogens last)

CC(C)[C@H]1NC(=O)[C@H]1Oc1ccccc1:

bond: length (Å)
C1-C2: 1.524
C2-C3: 1.524
C2-C4: 1.517
C4-N5: 1.469
N5-C6: 1.364
C6=O7: 1.203
C6-C8: 1.553
C8-O9: 1.400
O9-C10: 1.373
C10:C11: 1.390
C11:C12: 1.394
C12:C13: 1.388
C13:C14: 1.393
C14:C15: 1.387
C8-C4: 1.555
C15:C10: 1.392

angle: value (degrees)
C1-C2-C3: 110.9
C1-C2-C4: 110.1
C3-C2-C4: 109.7
C2-C4-N5: 115.8
C2-C4-C8: 117.6
N5-C4-C8: 86.8
C4-N5-C6: 96.6
N5-C6-O7: 133.2
N5-C6-C8: 90.7
O7-C6-C8: 136.1
C6-C8-O9: 118.1
C6-C8-C4: 85.8
O9-C8-C4: 113.3
C8-O9-C10: 116.9

CC(C)[C@H]1NC(=O)[C@@H]1Oc1ccccc1:

bond: length (Å)
C1-C2: 1.523
C2-C3: 1.524
C2-C4: 1.514
C4-N5: 1.471
N5-C6: 1.366
C6=O7: 1.203
C6-C8: 1.554
C8-O9: 1.400
O9-C10: 1.374
C10:C11: 1.392
C11:C12: 1.387
C12:C13: 1.393
C13:C14: 1.388
C14:C15: 1.394
C8-C4: 1.544
C15:C10: 1.390

angle: value (degrees)
C1-C2-C3: 111.2
C1-C2-C4: 110.7
C3-C2-C4: 109.4
C2-C4-N5: 116.2
C2-C4-C8: 117.5
N5-C4-C8: 87.1
C4-N5-C6: 96.0
N5-C6-O7: 133.3
N5-C6-C8: 90.5
O7-C6-C8: 136.2
C6-C8-O9: 118.1
C6-C8-C4: 85.8
O9-C8-C4: 112.6
C8-O9-C10: 116.8